Calculated tautomeric equilibria (gas phase, 298.15 K, ±1.7 to 4 kJ/mol):

tautomer A	tautomer B	ΔH (A to B) (kJ/mol)	ΔG (A to B) (kJ/mol)
COC(=O)CC(=O)NCc1ccccc1	COC(O)=CC(=O)NCc1ccccc1	44	47
COC(=O)CC(=O)NCc1ccccc1	COC(=O)CC(O)=NCc1ccccc1	61	61
COC(=O)CC(=O)NCc1ccccc1	COC(O)=CC(O)=NCc1ccccc1	106	109
COC(=O)CC(=O)NCc1ccccc1	COC(=O)C=C(O)NCc1ccccc1	34	36
O=C(O)C(O)C(=O)CO	O=CC(O)=C(O)C(O)O	86	82
O=C(O)C(O)C(=O)CO	OC=C(O)C(O)=C(O)O	129	126
O=C(O)C(O)C(=O)CO	O=CC(O)C(O)=C(O)O	111	106
O=C(O)C(O)C(=O)CO	O=C(O)C(O)C(O)=CO	46	43
C=CCC=CC(=O)CC=O	C=CCC=CC(O)=CC=O	-21	-17
C=CCC=CC(=O)CC=O	C=CC=CCC(=O)CC=O	-8	-8
C=CCC=CC(=O)CC=O	C=CC=CCC(O)=CC=O	-25	-21
C=CCC=CC(=O)CC=O	CC=CC=CC(=O)C=CO	-43	-38
CC(=O)Nc1ccnc(C(=O)O)n1	C=C(O)Nc1ccnc(C(=O)O)n1	99	102
CC(=O)Nc1ccnc(C(=O)O)n1	C=C(O)N=c1cc[nH]c(C(=O)O)n1	142	145
CC(=O)Nc1ccnc(C(=O)O)n1	CC(=O)N=c1cc[nH]c(C(=O)O)n1	70	71
CC(=O)Nc1ccnc(C(=O)O)n1	CC(O)=Nc1ccnc(C(=O)O)n1	25	29
CC(=O)OCOc1cccc(CO)c1	C=C(O)OCOc1cccc(CO)c1	108	110
OCc1cccc(S)c1	OCC1=CC=CC(=S)C1	99	100
COc1cc2ccc(S)cc2o1	COc1cc2c(o1)CC(=S)C=C2	95	97
CN(C)C[Si](C)(C)NC(=O)c1oc(Cl)nc1NCCN	CN(C)C[Si](C)(C)N=C(O)C1OC(Cl)=NC1=NCCN	69	75
CN(C)C[Si](C)(C)NC(=O)c1oc(Cl)nc1NCCN	CN(C)C[Si](C)(C)NC(O)=C1OC(Cl)=NC1=NCCN	70	75
CN(C)C[Si](C)(C)NC(=O)c1oc(Cl)nc1NCCN	CN(C)C[Si](C)(C)NC(=O)C1OC(Cl)=NC1=NCCN	33	39
CN(C)C[Si](C)(C)NC(=O)c1oc(Cl)nc1NCCN	CN(C)C[Si](C)(C)N=C(O)c1oc(Cl)nc1NCCN	44	48